## Computed bond strengths of COC(O)CBr (gas phase, 298.15 K, some bonds left out, machine-learned potential, ±0.4 kcal/mol)

bond: radicals formed | bond dissociation enthalpy (kcal/mol)
C-O: [CH3] (methyl radical) + [O]C(O)CBr | 86.4
C-O: C[O] (methoxy radical) + O[CH]CBr | 86.1
C-O: CO[CH]CBr + [OH] (hydroxyl radical) | 94.5
C-C: CO[CH]O + [CH2]Br | 88.9
C-Br: [CH2]C(O)OC + [Br] (bromine atom) | 71.7
C-H: [CH2]OC(O)CBr + [H] (hydrogen atom) | 97.3
O-H: COC([O])CBr + [H] (hydrogen atom) | 108.7
C-H: COC(O)[CH]Br + [H] (hydrogen atom) | 101.0